Conformers of O=C(CS)C(=O)C[C@H]1CO1, computed (isolated molecules, atoms numbered as in the SMILES, hydrogens last, from a machine-learned potential, ±0.4 kJ/mol)

conformer: shape | ΔE (kJ/mol)
1: O1-C2-C3-S4 106°; C2-C3-S4-H13 78°; O1-C2-C5-O6 173°; C2-C5-C7-C8 168°; C5-C7-C8-C9 -149° | 0.0
2: O1-C2-C3-S4 -108°; C2-C3-S4-H13 -77°; O1-C2-C5-O6 -166°; C2-C5-C7-C8 169°; C5-C7-C8-C9 -149° | 0.0
3: O1-C2-C3-S4 -108°; C2-C3-S4-H13 -79°; O1-C2-C5-O6 -168°; C2-C5-C7-C8 -178°; C5-C7-C8-C9 96° | 0.3
4: O1-C2-C3-S4 -107°; C2-C3-S4-H13 -79°; O1-C2-C5-O6 -168°; C2-C5-C7-C8 -92°; C5-C7-C8-C9 92° | 1.2
5: O1-C2-C3-S4 -107°; C2-C3-S4-H13 -79°; O1-C2-C5-O6 -169°; C2-C5-C7-C8 67°; C5-C7-C8-C9 82° | 1.3